Tautomeric equilibria (calculated, isolated molecules, 298.15 K, ±0.018 to 0.04 eV)

tautomer A,tautomer B,ΔH (A to B) (eV),ΔG (A to B) (eV)
CC(C)(C)c1ncc(OC(=O)C2C=CC(=CCO)C=C2)cn1,CC(C)(C)c1ncc(OC(=O)c2ccc(CCO)cc2)cn1,-1.411,-1.390
CC(C)(C)c1ncc(OC(O)=c2ccc(=CCO)cc2)cn1,CC(C)(C)c1ncc(OC(=O)c2ccc(CCO)cc2)cn1,-1.877,-1.857
CC(C)(C)c1nc[nH]n1,CC(C)(C)c1ncn[nH]1,-0.028,-0.032
CC(C)(C)c1nnc[nH]1,CC(C)(C)c1ncn[nH]1,-0.238,-0.235
CC(C)(C)c1ncnn1Cc1nnn[nH]1,CC(C)(C)c1ncnn1Cc1nn[nH]n1,0.105,0.101
CC(C)(C)c1[nH]nnc1B(O)O,CC(C)(C)c1nn[nH]c1B(O)O,0.096,0.089
CC(C)(C)c1n[nH]nc1B(O)O,CC(C)(C)c1nn[nH]c1B(O)O,0.265,0.255
CC(C)(C)c1[nH]nnc1CCl,CC(C)(C)c1nn[nH]c1CCl,0.057,0.049
CC(C)(C)c1n[nH]nc1CCl,CC(C)(C)c1nn[nH]c1CCl,0.212,0.196
CC(C)(C)c1nc[nH]n1,CC(C)(C)c1nnc[nH]1,0.211,0.203
CC(C)(C)c1ncn[nH]1,CC(C)(C)c1nnc[nH]1,0.238,0.235